# Computed geometry (isolated molecules, Å, at the energy minimum)

33
C13H14FN3OS
F 2.124 0.445 -1.289
H -1.959 -0.233 -2.495
N -2.969 3.710 -2.381
C -0.686 -0.530 -0.344
C -2.623 0.039 -1.675
C -2.853 1.521 -1.670
C 0.959 -1.115 1.477
S -3.482 2.392 -0.362
H -0.272 -2.322 -1.230
C 2.718 -2.006 2.887
C 3.614 -1.067 2.378
C -2.638 2.420 -2.681
C 3.181 -0.160 1.425
H -0.512 1.462 0.391
H 3.044 -2.720 3.630
H -3.575 -0.471 -1.823
H 4.637 -1.047 2.724
C 1.406 -2.026 2.438
C -0.480 -1.137 1.037
H -0.184 1.337 -1.336
H 0.774 -1.122 -1.657
H -0.861 -2.160 1.034
N -3.426 3.863 -1.190
H -1.093 -0.575 1.746
N -0.186 -1.336 -1.430
C 1.861 -0.178 0.970
H 0.712 -2.756 2.833
H -2.235 2.194 -3.655
C 1.456 0.800 -0.096
C -0.032 0.849 -0.373
H 1.824 1.797 0.145
H 3.868 0.569 1.015
O -2.114 -0.436 -0.444

Structure: N[C@@]1(OCc2cnns2)Cc2ccccc2[C@@H](F)C1

25
C5H10N6O3S
H -1.792 -1.796 2.023
C 1.779 -1.309 -1.746
H -0.430 2.835 1.441
C 0.934 -0.229 -1.739
N 3.000 -0.732 -1.728
H 3.901 -1.175 -1.720
C -0.246 1.886 0.943
H -3.044 -0.908 1.451
S -1.364 -1.071 -0.719
H 1.633 0.959 1.612
N -0.463 -0.185 -1.770
N 1.663 0.914 -1.726
O 0.111 -0.367 1.302
H -0.855 0.730 -1.944
O -0.748 -2.356 -0.621
H 1.606 -2.367 -1.736
C -1.221 -0.229 0.913
N -2.112 -0.851 1.847
H 0.339 0.998 2.844
H -2.195 1.432 1.432
O -2.722 -0.928 -1.130
N 2.933 0.600 -1.729
N -1.516 1.170 0.730
H 0.248 2.072 -0.008
C 0.561 0.909 1.780

Structure: N[C@@]1(S(=O)(=O)Nc2c[nH]nn2)NCCO1

29
C6H14BBrN2O4S
H 2.511 0.715 -1.478
C 1.438 0.534 -1.459
H -1.201 1.394 -1.203
H -2.427 -0.271 2.315
H -2.826 -1.573 -0.443
C -1.107 -0.488 -0.273
C 1.140 -0.954 -1.444
H -1.217 1.507 0.544
O 0.789 1.683 2.163
N -1.433 -0.369 2.472
O 0.689 -1.174 1.542
H -0.945 0.513 2.597
Br 0.881 1.288 -3.204
O 2.807 0.926 1.272
H 1.341 1.668 2.949
O -1.369 -2.543 1.299
H 0.852 2.365 -0.558
H -0.822 -0.938 -2.320
N -2.556 -0.601 -0.352
H 1.566 -1.426 -2.329
C 0.758 1.296 -0.330
H 1.634 -1.378 -0.569
H -2.892 -0.100 -1.164
S -0.726 -1.268 1.319
C -0.358 -1.246 -1.380
H 3.256 0.559 0.513
C -0.743 0.996 -0.293
B 1.488 1.204 1.082
H -0.531 -2.318 -1.268

Structure: N[C@@]1(S(N)(=O)=O)CC[C@@H](Br)[C@H](B(O)O)C1

29
C6H14BBrN2O4S
S 1.920 -1.237 0.460
H -3.212 1.246 -2.663
B -2.363 -0.037 -1.485
C -0.628 0.255 2.032
Br -3.356 -0.398 1.558
H 1.908 -1.963 -1.687
H -1.085 -1.294 -0.176
O -3.175 -1.029 -1.945
H -0.971 0.733 2.949
H 1.451 0.788 2.333
O 3.031 -1.052 1.340
H 0.516 1.988 1.452
C 0.673 0.915 1.580
C 1.189 0.427 0.221
C -1.251 -0.233 -0.371
N 2.560 -1.697 -0.969
H 2.531 1.122 -1.164
H -3.092 -1.843 -1.447
N 2.230 1.329 -0.220
H 3.033 1.283 0.395
C -1.675 0.408 0.948
O -2.490 1.204 -2.032
O 0.891 -2.187 0.749
H 3.385 -1.206 -1.269
C 0.070 0.415 -0.819
H 0.426 -0.052 -1.742
H -0.113 1.464 -1.064
H -0.478 -0.803 2.241
H -1.927 1.457 0.796

Structure: N[C@@]1(S(N)(=O)=O)CC[C@H](Br)[C@@H](B(O)O)C1

29
C6H14BBrN2O4S
O 2.702 1.222 2.168
H 0.825 1.812 3.652
C 1.277 -1.383 -1.241
H 1.208 -2.282 -0.625
C 0.809 0.114 0.723
H -1.183 -1.606 -0.060
O -3.098 -1.490 -2.028
H -0.487 -1.975 -2.346
H 1.948 0.654 -1.017
H -3.955 -1.253 -2.388
H -1.258 0.636 0.973
C -1.105 -0.720 -0.704
H -2.802 1.362 -0.685
H -0.486 1.340 -0.456
N 0.375 1.869 2.749
H 2.761 -0.488 0.048
H -0.091 2.755 2.615
C 1.798 -0.228 -0.393
S 1.472 1.601 1.539
H 0.082 -0.744 2.416
C -0.112 -1.121 -1.789
Br -0.027 0.299 -3.163
O 1.408 2.710 0.636
B -2.546 -0.472 -1.314
H 1.632 -1.156 2.075
N 0.724 -0.971 1.667
O -3.275 0.668 -1.145
C -0.571 0.433 0.147
H 1.972 -1.586 -2.055

Structure: N[C@@]1(S(N)(=O)=O)CC[C@H](Br)[C@H](B(O)O)C1

42
C12H24N2O3S
C 1.279 0.190 -0.278
H 1.076 3.576 -0.414
H -2.338 -3.017 -1.217
H -0.581 -2.626 0.528
O -4.212 -0.979 0.548
H 0.219 -2.972 -2.456
C 2.419 2.176 -1.335
H 0.454 1.437 -1.824
H 3.411 1.756 -1.137
H 1.445 2.846 1.923
C -1.707 0.587 0.373
H -1.695 0.448 -0.707
H -1.704 -1.542 2.924
C -0.627 1.586 0.797
N -2.722 -2.090 -1.087
N -1.697 -0.632 2.478
H -0.885 1.991 1.777
S -3.027 -1.785 0.509
C 1.330 -2.186 -1.074
H -3.564 -1.942 -1.627
H 2.757 1.799 1.410
H 2.285 -0.156 0.004
H 1.917 -2.609 -0.258
H 1.758 0.403 -2.377
H 2.505 2.776 -2.242
H -0.286 -0.854 -1.339
H 0.331 -1.550 1.549
O 0.588 -3.270 -1.623
H -2.687 1.002 0.613
H -0.674 2.424 0.099
C 1.791 2.213 1.103
O -2.969 -3.015 1.244
H 2.031 -1.790 -1.814
C 0.434 -1.071 -0.546
C 1.999 3.050 -0.158
C -1.596 -0.779 1.042
C 1.433 1.032 -1.544
C 0.806 1.055 0.900
H 0.844 0.441 1.802
H 2.750 3.818 0.030
C -0.326 -1.577 0.678
H -2.562 -0.165 2.727

Structure: N[C@@]1(S(N)(=O)=O)CC[C@@H]2CCCC[C@@H]2[C@@H](CO)C1